Isomers (calculated, gas phase, 298.15 K)

C8H8O2S2 (±0.9 kJ/mol):

isomer: ΔH relative to the lowest isomer listed (kJ/mol)
O=C1OC[C@@H](c2cccs2)[C@H]1S: 4
O=C1OC[C@@H](c2cccs2)[C@@H]1S: 0

C15H15NO2 (±1.2 kJ/mol):

N#Cc1ccc(COC(=O)/C=C\C2CCC2)cc1: 8
N#Cc1ccc(COC(=O)/C=C/C2CCC2)cc1: 0

C4H6O3S (±1.5 kJ/mol):

O=C(O)/C=C/OCS: 53
O=C(CO)C(=O)CS: 77
CSCC(=O)C(=O)O: 0
C[S@@](=O)/C=C/C(=O)O: 95
CS(=O)(=O)/C=C/C=O: 147
O=C(/C=C(\O)S)CO: 43

C8H11N (±0.8 kJ/mol):

C#CCC/N=C/CC=C: 0
C#CCC/N=C\CC=C: 14

C4H11NO3 (±1.5 kJ/mol):

NCCOCOCO: 106
COC(N)(CO)OC: 85
NCC(O)(O)CCO: 0
NCC[C@@H](O)C(O)O: 10
CO[C@@](O)(CN)CO: 52
NCOCOCCO: 104
CN(C)C(O)(O)CO: 44
COC[C@@](N)(O)OC: 85
COCCC(N)(O)O: 22
NCC[C@@H](O)COO: 291
N[C@@H](O)[C@@H](O)CCO: 20
COCC(O)(O)CN: 51

C5H8N2OS2 (±1.9 kJ/mol):

CSc1cc([S@@](C)=O)[nH]n1: 187
CC(=O)NCSSCC#N: 17
CCOc1nsc(CS)n1: 59
N#CCCSSCC(N)=O: 0